Interaction energies (computed, gas phase, molecules kept rigid in the shapes that they have in contact, zero with the same shapes far apart, ±0.1 kcal/mol)

**C[Si](C)(C)CCl and CO, Cl···H**

distance (Å)  interaction energy (kcal/mol)
2.11          -2.5
2.31          -4.6
2.51          -5.1
2.71          -4.8
2.91          -4.3
3.21          -3.4
3.51          -2.6
4.01          -1.6
4.51          -1.0
5.51          -0.5
6.51          -0.2
8.51          -0.1

**SC1C=C1 and CC, S···C**

distance (Å)  interaction energy (kcal/mol)
3.55          -1.1
3.75          -2.0
3.95          -2.2
4.15          -2.1
4.35          -1.8
4.65          -1.4
4.95          -1.0
5.45          -0.6
5.95          -0.3
6.95          -0.1
7.95          -0.1
9.95          0.0

**C#N and FF, N···F**

distance (Å)  interaction energy (kcal/mol)
2.40          -0.1
2.60          -0.9
2.80          -1.0
3.00          -0.9
3.20          -0.8
3.50          -0.6
3.80          -0.4
4.30          -0.2
4.80          -0.1
5.80          0.0
6.80          0.0
8.80          0.0